## Enthalpies of isomers, calculated (isolated molecules, 298.15 K)

### C7H10O2 (±0.19 kcal/mol)

| isomer | enthalpy above the lowest of these (kcal/mol) |
| --- | --- |
| C=CC/C(O)=C/[C@H]1CO1 | 0.0 |
| C=CC/C(O)=C\[C@H]1CO1 | 5.1 |

### C7H13NO2 (±0.2 kcal/mol)

| isomer | enthalpy above the lowest of these (kcal/mol) |
| --- | --- |
| CN(C)[C@H]1C[C@@H](C=O)CO1 | 0.0 |
| CN(C)[C@H]1C[C@H](C=O)CO1 | 0.6 |

### C6H10S (±0.17 kcal/mol)

| isomer | enthalpy above the lowest of these (kcal/mol) |
| --- | --- |
| C/C=C/C=C\SC | 0.0 |
| C/C=C/C=C/SC | 0.1 |
| C/C=C\C=C/SC | 1.2 |
| C/C=C\C=C\SC | 1.2 |

### C7H8F3NO2 (±0.2 kcal/mol)

| isomer | enthalpy above the lowest of these (kcal/mol) |
| --- | --- |
| CC(=O)C[C@H]1C(=O)N[C@@H]1C(F)(F)F | 0.0 |
| CC(=O)C[C@H]1C(=O)N[C@H]1C(F)(F)F | 1.2 |

### C6H11NO3 (±0.2 kcal/mol)

| isomer | enthalpy above the lowest of these (kcal/mol) |
| --- | --- |
| O=[N+]([O-])[C@H]1CCC[C@H](O)C1 | 0.0 |
| O=[N+]([O-])[C@H]1CCC[C@@H](O)C1 | 0.6 |

### C16H26N2O2S2 (±0.3 kcal/mol)

| isomer | enthalpy above the lowest of these (kcal/mol) |
| --- | --- |
| C[C@H]1C[C@H](C(C)(C)C)CC[C@H]1/C=C/c1nnc(S(C)(=O)=O)s1 | 0.0 |
| C[C@H]1C[C@H](C(C)(C)C)CC[C@@H]1/C=C/c1nnc(S(C)(=O)=O)s1 | 0.9 |
| C[C@H]1C[C@H](C(C)(C)C)CC[C@H]1/C=C\c1nnc(S(C)(=O)=O)s1 | 1.2 |
| C[C@H]1C[C@H](C(C)(C)C)CC[C@@H]1/C=C\c1nnc(S(C)(=O)=O)s1 | 2.1 |

### C11H11BN4O2S (±0.3 kcal/mol)

| isomer | enthalpy above the lowest of these (kcal/mol) |
| --- | --- |
| C#Cn1nc(SC)c(/C=C/n2cccn2)c1B(O)O | 0.0 |
| C#Cn1nc(SC)c(/C=C\n2cccn2)c1B(O)O | 0.9 |

### C8H12N2O2 (±0.5 kcal/mol)

| isomer | enthalpy above the lowest of these (kcal/mol) |
| --- | --- |
| CC#CCNC(=O)[C@H](N)C(C)=O | 0.0 |
| C#CC[C@H](N)C(=O)NCC(C)=O | 1.2 |
| C#CN1CCO[C@H](NC(C)=O)C1 | 19.6 |
| CC#CCNC(=O)[C@H](N)[C@H]1CO1 | 30.0 |